# Calculated effects of one substituent (isolated molecules)

## Length of the C-C bond

substituent: molecule, length of the C-C bond (Å)
nitro: COP(=O)(CC(=O)NC[N+](=O)[O-])OC, 1.519
methylsulfonyl: COP(=O)(CC(=O)NCS(C)(=O)=O)OC, 1.520
H: CNC(=O)CP(=O)(OC)OC, 1.525
carboxy: COP(=O)(CC(=O)NCC(=O)O)OC, 1.521
acetoxy: COP(=O)(CC(=O)NCOC(C)=O)OC, 1.514
mercapto: COP(=O)(CC(=O)NCS)OC, 1.522
acetamido: COP(=O)(CC(=O)NCNC(C)=O)OC, 1.520
phenyl: COP(=O)(CC(=O)NCc1ccccc1)OC, 1.524

## Length of the C:C bond

substituent: molecule, length of the C:C bond (Å)
phenyl: Fc1csc(-c2ccccc2)n1, 1.359
nitro: O=[N+]([O-])c1nc(F)cs1, 1.365
bromo: Fc1csc(Br)n1, 1.358
acetoxy: CC(=O)Oc1nc(F)cs1, 1.357
mercapto: Fc1csc(S)n1, 1.356
methoxy: COc1nc(F)cs1, 1.351
tert-butyl: CC(C)(C)c1nc(F)cs1, 1.356
cyano: N#Cc1nc(F)cs1, 1.365
hydroxy: Oc1nc(F)cs1, 1.352
fluoro: Fc1csc(F)n1, 1.354
methoxycarbonyl: COC(=O)c1nc(F)cs1, 1.365
H: Fc1cscn1, 1.360
benzyl: Fc1csc(Cc2ccccc2)n1, 1.357
ethynyl: C#Cc1nc(F)cs1, 1.362
amino: Nc1nc(F)cs1, 1.352
ethyl: CCc1nc(F)cs1, 1.359
aminomethyl: NCc1nc(F)cs1, 1.356
trifluoromethyl: Fc1csc(C(F)(F)F)n1, 1.361
carbamoyl: NC(=O)c1nc(F)cs1, 1.364
methylsulfonyl: CS(=O)(=O)c1nc(F)cs1, 1.361
acetyl: CC(=O)c1nc(F)cs1, 1.365
dimethylamino: CN(C)c1nc(F)cs1, 1.352
formyl: O=Cc1nc(F)cs1, 1.366
hydroxymethyl: OCc1nc(F)cs1, 1.357
cyclopropyl: Fc1csc(C2CC2)n1, 1.358
methylthio: CSc1nc(F)cs1, 1.355
carboxy: O=C(O)c1nc(F)cs1, 1.365
chloro: Fc1csc(Cl)n1, 1.357
isopropyl: CC(C)c1nc(F)cs1, 1.359
acetamido: CC(=O)Nc1nc(F)cs1, 1.354
vinyl: C=Cc1nc(F)cs1, 1.362

## Length of the C=O bond

substituent: molecule, length of the C=O bond (Å)
acetoxy: CC(=O)OCNC(=O)OCS, 1.208
acetamido: CC(=O)NCNC(=O)OCS, 1.213
methylthio: CSCNC(=O)OCS, 1.211
amino: NCNC(=O)OCS, 1.213
trifluoromethyl: O=C(NCC(F)(F)F)OCS, 1.208
chloro: O=C(NCCl)OCS, 1.206
cyano: N#CCNC(=O)OCS, 1.208
H: CNC(=O)OCS, 1.211
hydroxy: O=C(NCO)OCS, 1.214
acetyl: CC(=O)CNC(=O)OCS, 1.213
cyclopropyl: O=C(NCC1CC1)OCS, 1.211
methoxycarbonyl: COC(=O)CNC(=O)OCS, 1.212
aminomethyl: NCCNC(=O)OCS, 1.213
tert-butyl: CC(C)(C)CNC(=O)OCS, 1.211
ethyl: CCCNC(=O)OCS, 1.212
vinyl: C=CCNC(=O)OCS, 1.210
carbamoyl: NC(=O)CNC(=O)OCS, 1.218
dimethylamino: CN(C)CNC(=O)OCS, 1.211
benzyl: O=C(NCCc1ccccc1)OCS, 1.212
nitro: O=C(NC[N+](=O)[O-])OCS, 1.206
bromo: O=C(NCBr)OCS, 1.206
fluoro: O=C(NCF)OCS, 1.206
methylsulfonyl: CS(=O)(=O)CNC(=O)OCS, 1.211
methyl: CCNC(=O)OCS, 1.212
isopropyl: CC(C)CNC(=O)OCS, 1.211
hydroxymethyl: O=C(NCCO)OCS, 1.212
phenyl: O=C(NCc1ccccc1)OCS, 1.212
ethynyl: C#CCNC(=O)OCS, 1.209
formyl: O=CCNC(=O)OCS, 1.212
methoxy: COCNC(=O)OCS, 1.210
carboxy: O=C(O)CNC(=O)OCS, 1.212
mercapto: O=C(NCS)OCS, 1.211